## Computed conformers of Clc1ccc(/C=C/C=C\C=C/C2CC2)cc1 (gas phase, atoms numbered as in the SMILES, hydrogens last, ±0.4 kJ/mol)

conformer: shape, energy above the lowest (kJ/mol)
1: C4-C5-C6-C7 7°; C6-C7-C8-C9 180°; C8-C9-C10-C11 180°; C10-C11-C12-C13 143°, 0.0
2: C4-C5-C6-C7 3°; C6-C7-C8-C9 174°; C8-C9-C10-C11 -50°; C10-C11-C12-C13 136°, 4.8